# Torsional profiles of N#CCS(N)(=O)=O, computed (gas phase, the rest relaxed at each angle, atoms numbered as in the SMILES, hydrogens last, ±0.004 eV)

C2-C3-S4-N5 angle (degrees): torsional energy (eV)
0: 0.159
30: 0.074
60: 0.000
90: 0.090
120: 0.194
150: 0.136
180: 0.069
210: 0.136
240: 0.194
270: 0.090
300: 0.000
330: 0.074